## Conformers, calculated (isolated molecules, atoms numbered as in the SMILES, hydrogens last, machine-learned potential, ±0.4 kJ/mol)

### C/C=C\N(C)CC

| conformer | shape | energy above the lowest (kJ/mol) |
| --- | --- | --- |
| 1 | C2-C3-N4-C5 71°; C3-N4-C6-C7 66° | 0.00 |
| 2 | C2-C3-N4-C5 -133°; C3-N4-C6-C7 -69° | 1.88 |
| 3 | C2-C3-N4-C5 165°; C3-N4-C6-C7 152° | 1.89 |
| 4 | C2-C3-N4-C5 172°; C3-N4-C6-C7 63° | 3.85 |
| 5 | C2-C3-N4-C5 -15°; C3-N4-C6-C7 75° | 7.20 |

### C=C[C@@H](N/C=C/C=O)[C@H]1CO1

| conformer | shape | energy above the lowest (kJ/mol) |
| --- | --- | --- |
| 1 | C1-C2-C3-N4 119°; C2-C3-N4-C5 -76°; C3-N4-C5-C6 -8°; C5-C6-C7-O8 180°; C2-C3-C9-C10 -158° | 0.00 |
| 2 | C1-C2-C3-N4 -10°; C2-C3-N4-C5 -78°; C3-N4-C5-C6 15°; C5-C6-C7-O8 179°; C2-C3-C9-C10 98° | 4.49 |
| 3 | C1-C2-C3-N4 138°; C2-C3-N4-C5 -73°; C3-N4-C5-C6 13°; C5-C6-C7-O8 179°; C2-C3-C9-C10 106° | 5.59 |
| 4 | C1-C2-C3-N4 121°; C2-C3-N4-C5 -76°; C3-N4-C5-C6 -7°; C5-C6-C7-O8 1°; C2-C3-C9-C10 -159° | 5.77 |
| 5 | C1-C2-C3-N4 120°; C2-C3-N4-C5 -73°; C3-N4-C5-C6 164°; C5-C6-C7-O8 -180°; C2-C3-C9-C10 -156° | 5.86 |

### C[C@@H]1[C@@H](F)CC[C@@H](O)CC[C@@H]1C#N

| conformer | shape | energy above the lowest (kJ/mol) |
| --- | --- | --- |
| 1 | C6-C7-O8-H24 -64° | 0.00 |
| 2 | C6-C7-O8-H24 -51° | 0.93 |
| 3 | C6-C7-O8-H24 58° | 6.41 |
| 4 | C6-C7-O8-H24 -50° | 14.84 |
| 5 | C6-C7-O8-H24 -62° | 20.49 |

### C[C@@H]1[C@H](C#N)CC[C@@H](O)CC[C@@H]1F

| conformer | shape | energy above the lowest (kJ/mol) |
| --- | --- | --- |
| 1 | C7-C8-O9-H24 -54° | 0.00 |
| 2 | C7-C8-O9-H24 -63° | 2.04 |
| 3 | C7-C8-O9-H24 65° | 2.69 |
| 4 | C7-C8-O9-H24 -66° | 3.91 |
| 5 | C7-C8-O9-H24 180° | 7.93 |

### C[C@@H]1[C@H](F)CC[C@@H](O)CC[C@H]1C#N

| conformer | shape | energy above the lowest (kJ/mol) |
| --- | --- | --- |
| 1 | C6-C7-O8-H24 -172° | 0.00 |
| 2 | C6-C7-O8-H24 -64° | 3.57 |
| 3 | C6-C7-O8-H24 65° | 4.00 |
| 4 | C6-C7-O8-H24 60° | 9.92 |
| 5 | C6-C7-O8-H24 -58° | 13.25 |

### O=C(F)/C=C\[C@@H](O)CO

| conformer | shape | energy above the lowest (kJ/mol) |
| --- | --- | --- |
| 1 | O1-C2-C4-C5 -13°; C4-C5-C6-O7 70°; C5-C6-O7-H13 -71°; C5-C6-C8-O9 -61°; C6-C8-O9-H16 -54°; hydrogen bond O7-H···O1 2.03 Å | 0.00 |
| 2 | O1-C2-C4-C5 10°; C4-C5-C6-O7 158°; C5-C6-O7-H13 163°; C5-C6-C8-O9 -173°; C6-C8-O9-H16 -80°; hydrogen bond O7-H···O9 2.24 Å | 1.47 |
| 3 | O1-C2-C4-C5 -13°; C4-C5-C6-O7 70°; C5-C6-O7-H13 -76°; C5-C6-C8-O9 179°; C6-C8-O9-H16 49°; hydrogen bond O7-H···O1 2.04 Å | 2.26 |
| 4 | O1-C2-C4-C5 10°; C4-C5-C6-O7 152°; C5-C6-O7-H13 81°; C5-C6-C8-O9 -65°; C6-C8-O9-H16 -170°; hydrogen bond O7-H···O9 2.20 Å | 6.11 |
| 5 | O1-C2-C4-C5 -4°; C4-C5-C6-O7 -39°; C5-C6-O7-H13 56°; C5-C6-C8-O9 175°; C6-C8-O9-H16 45°; hydrogen bond O7-H···O1 1.83 Å; hydrogen bond O9-H···O7 2.29 Å | 6.38 |